# Enthalpies of isomers, computed (isolated molecules, 298.15 K)

## C9H14O4 (±0.01 eV)

isomer: ΔH relative to the lowest isomer listed (eV)
- C=C(CO/C=C\COC)OC(C)=O: 0.000
- C=C(CO/C=C/COC)OC(C)=O: 0.019

## C8H15NS (±0.009 eV)

- C[C@@]12CNCC[C@@H]1CSC2: 0.000
- C[C@@]12CNCC[C@H]1CSC2: 0.078

## C16H15N3O2S2 (±0.04 eV)

- O=S(=O)(Nc1ccccc1)[C@@H](Cc1ccccc1)c1nncs1: 0.000
- CS(=O)(=O)c1cc2ccccc2cc1Sc1cnncc1CN: 0.585

## C8H10N6OS (±0.03 eV)

- NC[C@@H](NC(=O)c1nnsn1)c1cc[nH]c1: 0.000
- CC(=O)Nc1c(N)c(NN)cc2snnc12: 0.003
- CC(=O)Sc1cc[nH]c1NCc1nnn[nH]1: 0.431
- CSc1cnn(Cc2c[nH]nn2)c1/C=N/O: 2.436
- CCN(C)c1nnoc1/C=N/c1cnns1: 2.946
- C=CN(C)[C@@H](Sc1cnon1)n1nccn1: 3.687

## C9H13NO (±0.009 eV)

- CC#CC/C(CC(C)=O)=N/C: 0.000
- CC#CC/C(CC(C)=O)=N\C: 0.008

## C6H8O2S (±0.008 eV)

- CC#C[C@@H]1O[C@H]1[S@@](C)=O: 0.000
- CC#C[C@@H]1O[C@H]1[S@](C)=O: 0.035
- CC#C[C@@H]1O[C@@H]1[S@@](C)=O: 0.049
- CC#C[C@@H]1O[C@@H]1[S@](C)=O: 0.086

## C5H11BO3Si (±0.009 eV)

- C=C(CO/C=C/[SiH3])B(O)O: 0.000
- C=C(CO/C=C\[SiH3])B(O)O: 0.051

## C4H4FNO3 (±0.008 eV)

- O=C(/C=C/[N+](=O)[O-])CF: 0.000
- O=C(/C=C\[N+](=O)[O-])CF: 0.110